## Vibrations of CN[C@H]1C[C@H](C#N)C[C@]2(CO)CCCC[C@H]12, C13H22N2O, computed (gas phase, harmonic)

Vibrational wavenumbers, cm⁻¹: 63, 80, 110, 122, 128, 148, 181, 195, 216, 249, 264, 281, 308, 322, 344, 371, 401, 408, 422, 484, 517, 538, 547, 580, 591, 664, 760, 796, 806, 841, 855, 870, 911, 917, 921, 935, 962, 993, 1015, 1020, 1030, 1040, 1045, 1100, 1109, 1114, 1120, 1131, 1138, 1146, 1168, 1176, 1195, 1206, 1216, 1247, 1277, 1287, 1302, 1307, 1316, 1325, 1336, 1360, 1362, 1368, 1373, 1385, 1389, 1396, 1402, 1408, 1419, 1462, 1481, 1490, 1493, 1497, 1500, 1508, 1511, 1514, 1518, 1524, 1533, 2287, 2952, 2964, 2980, 2993, 3023, 3028, 3035, 3040, 3046, 3053, 3066, 3070, 3075, 3080, 3084, 3095, 3098, 3101, 3109, 3137, 3452, 3501
Zero-point energy: 215.3 kcal/mol
Entropy at 298.15 K (vibrations below 60 cm^-1 counted as 60): 506.2 J/(mol K)
Rotational constants (GHz): 0.675, 0.437, 0.383